**Geometry (computed, isolated molecules, Å, at the energy minimum)**

C[S@](=O)[C@@H](O)/C=C/C1CC1, C7H12O2S

22
C[S@](=O)[C@@H](O)/C=C/C1CC1 C7H12O2S
O -1.6297 -0.2360 2.3611
O 0.1488 1.4890 1.4193
H -3.2522 2.7345 1.2858
H -0.0044 0.7679 2.0620
H 2.9223 -1.6256 -3.0053
H -3.5883 1.8113 2.7745
H 2.1874 -2.6250 -0.1603
H -1.0976 2.2483 0.0048
S -2.2802 0.5588 1.2752
C -0.3746 0.3311 -0.6549
H -1.0779 0.1978 -1.4705
H 1.7756 -3.4641 -1.7234
C 0.7683 -0.3551 -0.6259
C -2.8274 2.0826 2.0477
C -0.7884 1.2856 0.4166
H -1.9752 2.5470 2.5386
H 1.4503 -0.1924 0.2022
C 2.6556 -1.4413 -1.9763
H 3.3309 -0.7940 -1.4371
C 1.9743 -2.5338 -1.2147
C 1.1859 -1.3213 -1.6495
H 0.4964 -1.4651 -2.4698

Rotational constants (GHz): 3.038, 0.481, 0.466

CC(=O)N[C@H](N)[P@](c1n[nH]cc1Cl)[C@H](S)S(=O)(=O)CS(C)(=O)=O, C9H16ClN4O5PS3

39
CC(=O)N[C@H](N)[P@](c1n[nH]cc1Cl)[C@H](S)S(=O)(=O)CS(C)(=O)=O C9H16ClN4O5PS3
C 1.0278 -3.0561 0.4220
H 0.0244 2.3654 0.1981
H 2.0580 -2.9629 0.0770
H 1.6561 1.8985 -2.1971
H 1.1577 2.8382 2.0852
S 1.0029 -2.3970 2.0832
O 1.0374 -0.9634 1.9996
N -1.9112 1.5846 -0.2393
H -0.9716 3.1809 -2.1200
O 2.0324 -3.0945 2.7900
Cl -3.3933 -1.0456 -2.7094
H 2.9353 2.8871 2.0115
H -0.5771 -2.4763 3.7467
H 0.0749 3.1036 -3.3735
H 2.1022 1.3464 2.2405
C 2.0552 2.0852 0.2601
H -4.9765 0.5015 -0.4576
H -1.3440 -2.4599 2.1211
S 2.3389 -1.0086 -1.8844
C 2.0500 2.3160 1.7470
C -3.0459 0.1246 -1.5215
H -3.5226 2.1207 0.8671
C -0.5567 -2.8819 2.7374
N 0.8552 2.2184 -0.3535
N -3.2004 1.5338 0.1198
N 0.0108 3.1536 -2.3653
P -0.2610 0.4130 -2.2026
H -0.6011 -3.9670 2.7660
O 0.0151 -3.0965 -1.9549
C 0.6627 2.0023 -1.7637
C 0.7297 -0.7189 -1.0879
C -1.7898 0.7139 -1.2511
H 0.7413 -4.1071 0.4487
C -3.9272 0.6670 -0.6188
H 0.8656 -0.2777 -0.0996
O 3.0764 1.7645 -0.3401
O -1.3164 -2.0461 -0.1441
H 2.9375 0.0238 -1.2547
S -0.0527 -2.2834 -0.7816

Rotational constants (GHz): 0.220, 0.176, 0.140